Relaxed molecules, calculated positions (bohr). Atoms in the order of the SMILES, hydrogens last

19
C6H10BrFO
F -3.183 -0.178 -3.880
C -4.071 -1.325 -1.682
C -2.077 -3.064 -0.621
C 0.463 -1.771 -0.204
C 0.376 0.626 1.366
Br -0.989 -0.069 4.741
C 2.933 1.787 1.663
C 3.769 3.716 -0.134
O 2.993 4.374 2.370
H -4.557 0.180 -0.361
H -5.783 -2.356 -2.172
H -1.808 -4.650 -1.908
H -2.791 -3.825 1.157
H 1.775 -3.101 0.670
H 1.258 -1.240 -2.036
H -0.904 2.026 0.575
H 4.339 0.616 2.587
H 2.491 4.314 -1.616
H 5.767 3.940 -0.514

Bonds of each atom but hydrogen, with their lengths:
F1: C2 2.634
C2: F1 2.634, C3 2.851, H10 2.061, H11 2.058
C3: C2 2.851, C4 2.881, H12 2.060, H13 2.062
C4: C3 2.881, C5 2.867, H14 2.063, H15 2.066
C5: C4 2.867, Br6 3.706, C7 2.824, H16 2.055
Br6: C5 3.706
C7: C5 2.824, C8 2.766, O9 2.683, H17 2.050
C8: C7 2.766, O9 2.703, H18 2.046, H19 2.046
O9: C7 2.683, C8 2.703

SMILES: FCCC[C@@H](Br)[C@H]1CO1


19
C8H8N2S
N -7.107 1.643 2.760
C -5.161 1.112 3.600
C -2.639 0.505 4.548
C -0.628 0.826 2.539
N -0.722 2.925 0.746
C -1.145 0.333 -0.172
C 0.837 -0.693 -1.846
C 3.014 0.463 -2.616
C 4.536 -1.125 -4.161
C 3.483 -3.450 -4.530
S 0.641 -3.724 -3.005
H -2.239 1.735 6.150
H -2.640 -1.437 5.239
H 1.262 0.420 3.208
H -2.413 3.827 0.862
H -3.077 -0.172 -0.639
H 3.466 2.382 -2.091
H 6.322 -0.562 -4.970
H 4.209 -5.005 -5.623

Bonds of each atom but hydrogen, with their lengths:
N1: C2 2.185
C2: N1 2.185, C3 2.762
C3: C2 2.762, C4 2.861, H12 2.059, H13 2.061
C4: C3 2.861, N5 2.762, C6 2.804, H14 2.046
N5: C4 2.762, C6 2.782, H15 1.920
C6: C4 2.804, N5 2.782, C7 2.790, H16 2.051
C7: C6 2.790, C8 2.582, S11 3.251
C8: C7 2.582, C9 2.688, H17 2.040
C9: C8 2.688, C10 2.579, H18 2.040
C10: C9 2.579, S11 3.237, H19 2.035
S11: C7 3.251, C10 3.237

Triple bond: N1#C2
Aromatic bonds: C7:C8, C7:S11, C8:C9, C9:C10, C10:S11

SMILES: N#CC[C@@H]1N[C@H]1c1cccs1


24
C10H12O2
C -4.008 3.272 2.908
C -2.373 1.228 1.683
C -0.329 2.378 -0.006
C 1.109 0.412 -1.472
C 3.398 -0.546 -0.583
C 4.667 -2.426 -1.914
C 3.664 -3.374 -4.149
C 1.384 -2.429 -5.052
C 0.121 -0.551 -3.721
C -1.191 -0.319 3.766
O 0.702 0.233 4.904
O -2.557 -2.398 4.317
H -5.455 2.446 4.116
H -4.937 4.391 1.454
H -2.839 4.527 4.049
H -3.568 -0.030 0.569
H -1.247 3.685 -1.311
H 0.955 3.473 1.176
H 4.171 0.178 1.165
H 6.442 -3.148 -1.202
H 4.651 -4.834 -5.182
H 0.595 -3.148 -6.793
H -1.647 0.189 -4.437
H -1.708 -3.212 5.714

Bonds of each atom but hydrogen, with their lengths:
C1: C2 2.890, H13 2.058, H14 2.057, H15 2.060
C2: C1 2.890, C3 2.890, C10 2.851, H16 2.062
C3: C2 2.890, C4 2.843, H17 2.063, H18 2.060
C4: C3 2.843, C5 2.636, C9 2.638
C5: C4 2.636, C6 2.630, H19 2.044
C6: C5 2.630, C7 2.627, H20 2.044
C7: C6 2.627, C8 2.628, H21 2.043
C8: C7 2.628, C9 2.626, H22 2.042
C9: C4 2.638, C8 2.626, H23 2.046
C10: C2 2.851, O11 2.277, O12 2.548
O11: C10 2.277
O12: C10 2.548, H24 1.826

Double bond: C10=O11
Aromatic bonds: C4:C5, C4:C9, C5:C6, C6:C7, C7:C8, C8:C9

SMILES: C[C@@H](Cc1ccccc1)C(=O)O


26
C10H11FN2O2
C 4.793 -4.135 -3.542
N 2.384 -2.834 -3.845
C 0.743 -3.083 -2.108
C 1.187 -4.625 0.252
F -1.037 -4.965 1.583
C -1.719 -1.668 -2.314
C -1.738 0.569 -0.540
C -3.257 0.601 1.611
C -3.241 2.665 3.233
C -1.675 4.684 2.669
N -1.653 6.877 4.367
O -3.042 6.819 6.212
O -0.246 8.630 3.834
C -0.130 4.709 0.551
C -0.173 2.633 -1.046
H 5.747 -3.605 -1.789
H 4.545 -6.184 -3.547
H 6.016 -3.640 -5.113
H 2.530 -3.671 1.493
H 1.929 -6.487 -0.220
H -1.874 -1.028 -4.260
H -3.300 -2.912 -1.880
H -4.454 -1.002 2.025
H -4.409 2.729 4.903
H 1.057 6.324 0.186
H 1.017 2.601 -2.708

Bonds of each atom but hydrogen, with their lengths:
C1: N2 2.755, H16 2.065, H17 2.064, H18 2.052
N2: C1 2.755, C3 2.403
C3: N2 2.403, C4 2.854, C6 2.847
C4: C3 2.854, F5 2.614, H19 2.062, H20 2.059
F5: C4 2.614
C6: C3 2.847, C7 2.855, H21 2.054, H22 2.058
C7: C6 2.855, C8 2.633, C15 2.639
C8: C7 2.633, C9 2.625, H23 2.043
C9: C8 2.625, C10 2.617, H24 2.039
C10: C9 2.617, N11 2.774, C14 2.622
N11: C10 2.774, O12 2.310, O13 2.310
O12: N11 2.310
O13: N11 2.310
C14: C10 2.622, C15 2.620, H25 2.037
C15: C7 2.639, C14 2.620, H26 2.044

Double bonds: N2=C3, N11=O12
Aromatic bonds: C7:C8, C7:C15, C8:C9, C9:C10, C10:C14, C14:C15

SMILES: C/N=C(\CF)Cc1ccc([N+](=O)[O-])cc1


19
C9H9N
C -3.235 -3.510 -0.285
C -3.964 -1.091 -0.375
C -2.253 1.075 -0.225
C -3.130 3.449 -0.330
C 0.498 0.578 0.045
C 2.048 0.300 -2.063
C 4.607 -0.164 -1.712
N 5.702 -0.376 0.552
C 4.200 -0.116 2.563
C 1.620 0.350 2.413
H -1.268 -4.026 -0.091
H -4.603 -5.019 -0.405
H -5.951 -0.638 -0.569
H -1.868 5.051 -0.221
H -5.132 3.816 -0.527
H 1.272 0.451 -3.948
H 5.845 -0.375 -3.328
H 5.108 -0.290 4.389
H 0.501 0.536 4.112

Bonds of each atom but hydrogen, with their lengths:
C1: C2 2.528, H11 2.043, H12 2.040
C2: C1 2.528, C3 2.764, H13 2.047
C3: C2 2.764, C4 2.533, C5 2.809
C4: C3 2.533, H14 2.042, H15 2.045
C5: C3 2.809, C6 2.631, C10 2.630
C6: C5 2.631, C7 2.624, H16 2.044
C7: C6 2.624, N8 2.524, H17 2.047
N8: C7 2.524, C9 2.523
C9: N8 2.523, C10 2.626, H18 2.047
C10: C5 2.630, C9 2.626, H19 2.043

Double bonds: C1=C2, C3=C4
Aromatic bonds: C5:C6, C5:C10, C6:C7, C7:N8, N8:C9, C9:C10

SMILES: C=CC(=C)c1ccncc1


27
C8H14O5
C -3.236 1.819 3.123
O -1.244 0.056 3.417
C 0.712 0.929 4.999
C 2.453 2.805 3.713
O 3.610 1.605 1.583
C 2.406 1.920 -0.609
O 0.796 3.471 -1.050
O 3.323 0.246 -2.237
C 2.083 0.206 -4.658
C -0.479 -1.046 -4.439
C -0.241 -3.767 -3.538
C -2.055 -4.597 -1.521
O 1.345 -5.152 -4.432
H -2.642 3.461 2.029
H -4.739 0.853 2.112
H -3.945 2.426 4.967
H 1.799 -0.734 5.529
H -0.062 1.793 6.714
H 1.469 4.499 3.096
H 3.986 3.319 4.982
H 1.917 2.126 -5.369
H 3.330 -0.906 -5.848
H -1.700 0.046 -3.196
H -1.358 -1.088 -6.307
H -3.987 -4.182 -2.110
H -1.695 -3.503 0.193
H -1.843 -6.602 -1.146

Bonds of each atom but hydrogen, with their lengths:
C1: O2 2.676, H14 2.061, H15 2.053, H16 2.067
O2: C1 2.676, C3 2.663
C3: O2 2.663, C4 2.864, H17 2.056, H18 2.070
C4: C3 2.864, O5 2.705, H19 2.054, H20 2.055
O5: C4 2.705, C6 2.521
C6: O5 2.521, O7 2.279, O8 2.509
O7: C6 2.279
O8: C6 2.509, C9 2.720
C9: O8 2.720, C10 2.860, H21 2.054, H22 2.051
C10: C9 2.860, C11 2.876, H23 2.056, H24 2.065
C11: C10 2.876, C12 2.837, O13 2.288
C12: C11 2.837, H25 2.062, H26 2.065, H27 2.051
O13: C11 2.288

Double bonds: C6=O7, C11=O13

SMILES: COCCOC(=O)OCCC(C)=O


29
C12H12N2O3
N -5.263 5.569 4.939
C -3.771 4.257 3.206
C -4.795 2.290 1.771
C -3.285 0.914 0.134
C -0.716 1.447 -0.124
C 0.936 -0.109 -1.822
C -0.098 -0.474 -4.484
O -1.091 1.066 -5.827
N 0.366 -2.965 -5.153
C 1.339 -4.455 -3.245
O 1.854 -6.663 -3.457
C 1.474 -2.818 -0.882
C 3.920 -2.956 0.553
C 5.748 -5.013 0.358
O 6.148 -2.655 -0.937
C 0.289 3.415 1.301
C -1.206 4.804 2.949
H -4.633 7.311 5.355
H -7.119 5.584 4.526
H -6.785 1.849 1.937
H -4.136 -0.581 -0.978
H 2.748 0.851 -2.082
H -0.027 -3.652 -6.884
H -0.065 -3.442 0.350
H 3.915 -1.839 2.273
H 7.019 -5.339 1.926
H 5.339 -6.599 -0.861
H 2.274 3.883 1.113
H -0.382 6.323 4.042

Bonds of each atom but hydrogen, with their lengths:
N1: C2 2.636, H18 1.899, H19 1.901
C2: N1 2.636, C3 2.641, C17 2.635
C3: C2 2.641, C4 2.618, H20 2.045
C4: C3 2.618, C5 2.636, H21 2.048
C5: C4 2.636, C6 2.834, C16 2.629
C6: C5 2.834, C7 2.879, C12 2.917, H22 2.067
C7: C6 2.879, O8 2.272, N9 2.621
O8: C7 2.272
N9: C7 2.621, C10 2.609, H23 1.903
C10: N9 2.609, O11 2.277, C12 2.878
O11: C10 2.277
C12: C6 2.917, C10 2.878, C13 2.839, H24 2.068
C13: C12 2.839, C14 2.759, O15 2.697, H25 2.051
C14: C13 2.759, O15 2.720, H26 2.045, H27 2.042
O15: C13 2.697, C14 2.720
C16: C5 2.629, C17 2.623, H28 2.048
C17: C2 2.635, C16 2.623, H29 2.045

Double bonds: C7=O8, C10=O11
Aromatic bonds: C2:C3, C2:C17, C3:C4, C4:C5, C5:C16, C16:C17

SMILES: Nc1ccc([C@@H]2C(=O)NC(=O)[C@H]2[C@H]2CO2)cc1


22
C8H10BNO2
C 0.094 -3.463 4.605
C -0.036 -3.738 2.107
C -2.050 -2.587 0.473
C -0.898 -0.838 -1.463
N -0.737 -1.770 -3.805
C 0.348 -0.350 -5.589
C 1.339 2.029 -5.137
C 1.189 2.971 -2.693
C 0.051 1.554 -0.781
B -0.085 2.703 1.951
O 1.877 4.061 2.946
O -2.216 2.488 3.370
H -1.304 -2.368 5.618
H 1.590 -4.328 5.692
H 1.393 -4.837 1.131
H -3.397 -1.572 1.648
H -3.039 -4.064 -0.567
H 0.420 -1.172 -7.461
H 2.194 3.104 -6.647
H 1.930 4.836 -2.283
H 3.362 4.030 1.914
H -2.020 3.308 4.976

Bonds of each atom but hydrogen, with their lengths:
C1: C2 2.516, H13 2.044, H14 2.042
C2: C1 2.516, C3 2.837, H15 2.050
C3: C2 2.837, C4 2.852, H16 2.056, H17 2.059
C4: C3 2.852, N5 2.526, C9 2.662
N5: C4 2.526, C6 2.525
C6: N5 2.525, C7 2.616, H18 2.046
C7: C6 2.616, C8 2.624, H19 2.041
C8: C7 2.624, C9 2.638, H20 2.048
C9: C4 2.662, C8 2.638, B10 2.967
B10: C9 2.967, O11 2.585, O12 2.569
O11: B10 2.585, H21 1.809
O12: B10 2.569, H22 1.814

Double bond: C1=C2
Aromatic bonds: C4:N5, C4:C9, N5:C6, C6:C7, C7:C8, C8:C9

SMILES: C=CCc1ncccc1B(O)O